**Isomers (computed, gas phase, 298.15 K, ±1.1 kJ/mol)**

**C8H10N2O2Si**

isomer: enthalpy above the lowest of these (kJ/mol)
- O=C(Cc1ccncc1)O/N=C\[SiH3]: 0.0
- O=C(Cc1ccncc1)O/N=C/[SiH3]: 1.1

**C11H17BClNO3**

- CO/C(=C\C(C)(C)[C@@H](Cl)B(O)O)n1cccc1: 0.0
- CO/C(=C/C(C)(C)[C@@H](Cl)B(O)O)n1cccc1: 4.1

**C10H14F3NO2**

- C[C@@]1(C#N)C[C@H](CCO)C[C@H]1OC(F)(F)F: 0.0
- C[C@@]1(C#N)C[C@@H](CCO)C[C@H]1OC(F)(F)F: 0.4
- C[C@@]1(C#N)C[C@H](CCO)C[C@@H]1OC(F)(F)F: 1.7
- C[C@@]1(C#N)C[C@@H](CCO)C[C@@H]1OC(F)(F)F: 3.5

**C6H7ClO2**

- O=C(O)[C@@H]1C=C(CCl)C1: 0.0
- CC(=O)OC1=C[C@@H](Cl)C1: 21.6
- C#C[C@@H](O)CC(=O)CCl: 118.6
- O=C[C@@H](Cl)/C=C/[C@H]1CO1: 133.0

**C17H25N3O2S2**

- Cc1nnc(SCC(=O)N[C@@H]2[C@@H]3CCC[C@H]3CS[C@@H]3CCC[C@H]23)o1: 0.0
- Cc1nnc(SCC(=O)N[C@@H]2[C@@H]3CCC[C@H]3CS[C@H]3CCC[C@H]23)o1: 4.9
- Cc1nnc(SCC(=O)N[C@@H]2[C@@H]3CCC[C@H]3CS[C@H]3CCC[C@@H]23)o1: 7.2
- Cc1nnc(SCC(=O)N[C@@H]2[C@@H]3CCC[C@@H]3CS[C@H]3CCC[C@@H]23)o1: 23.6

**C12H12N2O**

- N#Cc1ccc(/C(CC2CC2)=N/O)cc1: 0.0
- N#Cc1ccc(/C(CC2CC2)=N\O)cc1: 6.8